# Geometry and vibrations, calculated (gas phase, Å, at the energy minimum)

## CC[C@@H](CC=O)c1ccc(C)cc1, C12H16O

29
C12H16O
C 2.648 0.066 1.152
C 2.340 -0.128 -0.325
C 1.095 0.644 -0.773
C 0.910 0.551 -2.286
C 1.894 1.358 -3.087
O 2.708 2.116 -2.617
C -0.150 0.181 -0.054
C -0.888 1.060 0.735
C -2.042 0.643 1.391
C -2.495 -0.669 1.281
C -3.728 -1.128 2.008
C -1.757 -1.550 0.491
C -0.605 -1.134 -0.165
H 3.545 -0.481 1.441
H 1.824 -0.281 1.775
H 2.814 1.120 1.374
H 2.193 -1.191 -0.537
H 3.189 0.204 -0.923
H 1.253 1.697 -0.529
H -0.085 0.901 -2.582
H 0.964 -0.486 -2.634
H 1.819 1.235 -4.183
H -0.556 2.086 0.836
H -2.598 1.350 1.995
H -4.238 -1.915 1.456
H -3.476 -1.525 2.993
H -4.426 -0.305 2.153
H -2.092 -2.574 0.384
H -0.059 -1.845 -0.771

Vibrational wavenumbers, cm⁻¹: 19, 36, 57, 68, 88, 144, 160, 188, 203, 230, 254, 327, 356, 410, 414, 438, 529, 546, 647, 664, 704, 732, 762, 809, 831, 853, 867, 896, 924, 963, 984, 1002, 1007, 1039, 1048, 1065, 1086, 1127, 1132, 1147, 1203, 1217, 1242, 1251, 1269, 1308, 1326, 1343, 1357, 1384, 1401, 1417, 1418, 1419, 1445, 1452, 1494, 1497, 1502, 1506, 1512, 1555, 1622, 1665, 1779, 2918, 3016, 3026, 3036, 3038, 3044, 3056, 3084, 3105, 3112, 3118, 3126, 3162, 3165, 3179, 3182
Zero-point energy: 156.8 kcal/mol
Entropy at 298.15 K (vibrations below 60 cm^-1 counted as 60): 491.9 J/(mol K)
Rotational constants (GHz): 1.644, 0.399, 0.374

## CC[C@@H](CC=O)c1cccs1, C9H12OS

23
C9H12OS
C -0.416 -1.715 1.674
C 0.147 -0.303 1.618
C -0.297 0.467 0.370
C 0.179 1.917 0.428
C -0.566 2.772 1.415
O -1.538 2.417 2.036
C 0.158 -0.201 -0.894
C -0.611 -0.743 -1.885
C 0.151 -1.314 -2.943
C 1.494 -1.196 -2.736
S 1.834 -0.395 -1.259
H -0.085 -2.230 2.575
H -1.506 -1.694 1.681
H -0.097 -2.300 0.813
H -0.173 0.256 2.498
H 1.240 -0.337 1.636
H -1.390 0.474 0.347
H 0.073 2.405 -0.547
H 1.246 1.974 0.667
H -0.174 3.798 1.534
H -1.691 -0.735 -1.850
H -0.277 -1.788 -3.812
H 2.299 -1.531 -3.367

Vibrational wavenumbers, cm⁻¹: 31, 65, 78, 99, 148, 169, 199, 234, 251, 302, 404, 441, 536, 572, 607, 651, 704, 707, 741, 763, 820, 841, 873, 888, 913, 924, 1003, 1036, 1057, 1078, 1101, 1128, 1144, 1210, 1224, 1248, 1296, 1308, 1346, 1372, 1389, 1408, 1418, 1420, 1451, 1486, 1494, 1506, 1511, 1581, 1780, 2924, 3019, 3023, 3038, 3048, 3060, 3086, 3113, 3120, 3207, 3224, 3255
Zero-point energy: 118.8 kcal/mol
Entropy at 298.15 K (vibrations below 60 cm^-1 counted as 60): 447.8 J/(mol K)
Rotational constants (GHz): 1.679, 0.587, 0.538

## CC[C@@H](CF)CC=O, C6H11FO

19
C6H11FO
C -1.481 1.446 -1.294
C -0.085 1.103 -0.791
C -0.055 -0.011 0.255
C -0.644 -1.306 -0.266
F 0.067 -1.726 -1.391
C 1.368 -0.234 0.751
C 1.479 -1.031 2.019
O 0.539 -1.438 2.661
H -2.147 1.685 -0.464
H -1.921 0.623 -1.853
H -1.450 2.309 -1.956
H 0.550 0.818 -1.631
H 0.366 1.993 -0.347
H -0.676 0.281 1.107
H -1.682 -1.179 -0.570
H -0.581 -2.096 0.477
H 1.974 -0.730 -0.012
H 1.868 0.722 0.942
H 2.511 -1.227 2.362

Vibrational wavenumbers, cm⁻¹: 60, 69, 123, 161, 166, 232, 251, 299, 351, 433, 577, 684, 726, 799, 863, 897, 951, 983, 1009, 1045, 1072, 1126, 1166, 1181, 1231, 1270, 1288, 1309, 1376, 1395, 1409, 1417, 1420, 1425, 1455, 1497, 1507, 1514, 1536, 1779, 2927, 3022, 3034, 3038, 3040, 3063, 3076, 3083, 3114, 3123, 3140
Zero-point energy: 102.5 kcal/mol
Entropy at 298.15 K (vibrations below 60 cm^-1 counted as 60): 398.6 J/(mol K)
Rotational constants (GHz): 2.929, 1.261, 1.075

## CC[C@@H]([SiH3])CC=O, C5H12OSi

19
C5H12OSi
C -0.196 -1.324 -1.881
C 0.171 -1.067 -0.426
C -0.066 0.383 0.019
Si -1.884 0.838 0.139
C 0.609 0.648 1.364
C 2.111 0.745 1.292
O 2.749 0.760 0.268
H 0.021 -2.353 -2.161
H 0.378 -0.670 -2.538
H -1.253 -1.142 -2.072
H 1.227 -1.306 -0.283
H -0.393 -1.742 0.225
H 0.399 1.045 -0.719
H -2.002 2.237 0.603
H -2.596 0.707 -1.147
H -2.538 -0.042 1.133
H 0.361 -0.131 2.092
H 0.277 1.587 1.824
H 2.624 0.827 2.268

Vibrational wavenumbers, cm⁻¹: 47, 79, 117, 156, 170, 204, 241, 265, 305, 408, 575, 651, 662, 702, 762, 848, 893, 913, 946, 963, 970, 1007, 1048, 1056, 1120, 1146, 1208, 1246, 1304, 1344, 1366, 1386, 1416, 1421, 1450, 1500, 1509, 1514, 1781, 2233, 2240, 2256, 2921, 3004, 3013, 3030, 3040, 3047, 3067, 3115, 3120
Zero-point energy: 98.3 kcal/mol
Entropy at 298.15 K (vibrations below 60 cm^-1 counted as 60): 404.0 J/(mol K)
Rotational constants (GHz): 2.612, 1.448, 1.032

## CCC[C@@H](CC=O)[Si](C)(C)C, C9H20OSi

31
C9H20OSi
C 3.162 -0.004 2.272
C 1.997 0.731 1.623
C 1.140 -0.191 0.763
C -0.022 0.520 0.052
C 0.479 1.389 -1.102
C -0.381 2.580 -1.418
O -1.327 2.943 -0.762
Si -1.329 -0.725 -0.505
C -0.474 -2.126 -1.408
C -2.209 -1.390 1.004
C -2.575 0.057 -1.655
H 3.813 -0.443 1.516
H 3.764 0.664 2.886
H 2.803 -0.813 2.909
H 2.381 1.558 1.021
H 1.366 1.180 2.393
H 0.754 -0.988 1.406
H 1.774 -0.687 0.020
H -0.510 1.185 0.772
H 1.475 1.802 -0.896
H 0.605 0.822 -2.033
H -0.077 3.152 -2.314
H -1.206 -2.843 -1.783
H 0.097 -1.763 -2.264
H 0.214 -2.665 -0.755
H -2.956 -2.134 0.720
H -1.518 -1.866 1.701
H -2.723 -0.588 1.535
H -3.087 0.893 -1.180
H -2.109 0.431 -2.569
H -3.323 -0.682 -1.950

Vibrational wavenumbers, cm⁻¹: 37, 57, 71, 84, 105, 128, 145, 163, 168, 176, 199, 204, 210, 221, 231, 248, 288, 316, 363, 452, 602, 665, 676, 695, 698, 707, 736, 745, 769, 793, 843, 858, 861, 881, 908, 918, 1008, 1034, 1062, 1099, 1102, 1162, 1189, 1240, 1280, 1287, 1289, 1296, 1304, 1332, 1347, 1378, 1398, 1416, 1419, 1458, 1459, 1460, 1460, 1471, 1472, 1477, 1489, 1499, 1507, 1515, 1779, 2917, 2996, 3003, 3020, 3024, 3025, 3026, 3027, 3030, 3033, 3040, 3069, 3100, 3103, 3106, 3109, 3111, 3112, 3114, 3123
Zero-point energy: 170.1 kcal/mol
Entropy at 298.15 K (vibrations below 60 cm^-1 counted as 60): 532.8 J/(mol K)
Rotational constants (GHz): 0.978, 0.665, 0.482

## CCC[C@@H](CC=O)c1ccc(C(F)(F)F)cc1, C13H15F3O

32
C13H15F3O
C 3.046 0.002 -2.552
C 1.677 -0.299 -1.959
C 1.773 -1.080 -0.657
C 0.411 -1.432 -0.053
C 0.583 -2.280 1.204
C -0.676 -2.965 1.661
O -1.693 -3.019 1.013
C -0.420 -0.202 0.240
C -1.695 -0.059 -0.300
C -2.458 1.074 -0.045
C -1.944 2.081 0.762
C -2.767 3.292 1.080
F -2.015 4.397 1.166
F -3.707 3.521 0.157
F -3.400 3.168 2.257
C -0.675 1.952 1.319
C 0.077 0.816 1.057
H 2.962 0.565 -3.480
H 3.648 0.590 -1.859
H 3.591 -0.918 -2.766
H 1.138 0.635 -1.785
H 1.080 -0.870 -2.675
H 2.322 -2.009 -0.833
H 2.363 -0.509 0.067
H -0.140 -2.032 -0.781
H 1.322 -3.072 1.037
H 0.972 -1.686 2.037
H -0.619 -3.457 2.648
H -2.099 -0.850 -0.916
H -3.444 1.175 -0.473
H -0.277 2.738 1.944
H 1.066 0.732 1.487

Vibrational wavenumbers, cm⁻¹: 7, 34, 40, 57, 80, 94, 106, 126, 152, 191, 214, 229, 252, 271, 280, 356, 383, 403, 413, 451, 506, 538, 582, 592, 612, 646, 707, 711, 738, 770, 775, 816, 853, 857, 900, 904, 930, 976, 991, 1015, 1036, 1044, 1076, 1088, 1094, 1117, 1142, 1150, 1175, 1203, 1207, 1220, 1233, 1254, 1283, 1324, 1336, 1341, 1343, 1360, 1384, 1396, 1406, 1418, 1420, 1451, 1454, 1491, 1501, 1508, 1516, 1559, 1629, 1668, 1779, 2930, 3012, 3015, 3030, 3035, 3044, 3053, 3065, 3076, 3108, 3117, 3174, 3194, 3206, 3214
Zero-point energy: 160.7 kcal/mol
Entropy at 298.15 K (vibrations below 60 cm^-1 counted as 60): 554.7 J/(mol K)
Rotational constants (GHz): 0.656, 0.249, 0.204